## Cube of single atoms of H and N, H9N9, computed

Start (Å):
H (1.11, 0.02, 0.02); N (2.15, -0.11, -0.04); H (2.32, 1.03, -0.06); N (2.27, 2.18, -0.10); H (1.58, 2.31, 0.05); N (0.41, 2.30, -0.01); H (-0.05, 1.56, -0.07); N (0.09, 0.04, 1.77); H (1.61, -0.07, 2.35); N (2.45, 0.34, 2.37); H (2.36, 1.53, 2.30); N (2.05, 2.32, 2.41); H (0.98, 2.36, 2.14); N (-0.08, 2.21, 2.33); H (-0.04, 1.17, 2.34); N (2.26, -0.08, 1.18); H (2.33, 2.40, 1.13); N (0.01, 2.29, 1.20)

Relaxed: 2 HN3, H3N (ammonia) and 2 H2N
Energy released: 30.8 eV, ±2%